**Acidities of COCSCNC(C)=O, calculated (gas phase, 298.15 K, from a machine-learned potential, ±2 kJ/mol)**

ion formed: atom | deprotonation enthalpy (kJ/mol)
COCSC[N-]C(C)=O: N | 1469
[CH2-]C(=O)NCSCOC: C | 1553